# Enthalpies of isomers (computed, gas phase, 298.15 K)

## C6H7F2NO3 (±0.9 kJ/mol)

isomer: ΔH relative to the lowest isomer listed (kJ/mol)
O=C1NC(=O)[C@@H](C(F)F)[C@H]1CO: 11
O=C1NC(=O)[C@@H](C(F)F)[C@@H]1CO: 0

## C7H13NO2 (±1.9 kJ/mol)

COCC/C(=N\O)C1CC1: 312
C=C[C@@H]1CN(CO)CCO1: 165
COCC[C@@H](CO)CC#N: 114
CC(=O)O[C@@H]1N[C@@H]1C(C)C: 87
CCCOC(=O)/C=C/CN: 62
CC(C)(C)[C@@H]1O[C@H]1C(N)=O: 52
CC(C)CN(C=O)CC=O: 46
CC(=O)N[C@@H]1C[C@@H](C)CO1: 0

## C9H20OSi (±2 kJ/mol)

C=C(C)[C@@H](CO)C[Si](C)(C)C: 62
C[Si](C)(C)[C@@H]1CCCCCO1: 61
CC(=O)CCCC[Si](C)(C)C: 0

## C10H15F (±0.9 kJ/mol)

F[C@@H]1C=CCC[C@H]1C1CCC1: 0
F[C@@H]1C=CCC[C@@H]1C1CCC1: 0

## C4H4BrF3O3 (±2 kJ/mol)

O=C(CBr)OCOC(F)(F)F: 37
O=C(OCBr)OCC(F)(F)F: 32
O=C(O)[C@@H](Br)COC(F)(F)F: 0

## C5H9ClN4 (±1.9 kJ/mol)

CC(C)(C)n1nnnc1Cl: 120
CN(C)c1c(N)n[nH]c1Cl: 99
CN(C)Cc1nnc(Cl)[nH]1: 90
CCn1ncnc1[C@@H](N)Cl: 0

## C12H14N2O2 (±3 kJ/mol)

C=CO[C@@H](/C=C/C(N)=O)c1ccc(N)cc1: 20
COc1ccc(/N=C/C=C\NC(C)=O)cc1: 0

## C8H18N3OP (±2 kJ/mol)

C[P@@](CNN)[C@@H]1CO[C@H]2CCN[C@H]21: 88
C[P@@](CO)[C@]12NCC[C@H]1CNCN2: 0